# Conformers (computed, gas phase, atoms numbered as in the SMILES, hydrogens last, machine-learned potential, ±0.1 kcal/mol)

## FC(F)(F)O[C@@H]1CNC[C@H]2CCCO[C@H]2C1

conformer  shape                                                                         relative energy (kcal/mol)
1          F1-C2-O5-C6 -178°; C2-O5-C6-C7 -131°; C9 on C10 equatorial; C16 on C15 axial  0.00
2          F1-C2-O5-C6 175°; C2-O5-C6-C7 -98°; C9 on C10 equatorial; C16 on C15 axial    0.17
3          F1-C2-O5-C6 62°; C2-O5-C6-C7 -124°; C9 on C10 equatorial; C16 on C15 axial    0.36
4          F1-C2-O5-C6 -56°; C2-O5-C6-C7 -130°; C9 on C10 equatorial; C16 on C15 axial   0.98
5          F1-C2-O5-C6 -160°; C2-O5-C6-C7 -59°; C9 on C10 equatorial; C16 on C15 axial   1.51

## CC(=O)OC(=O)C(=O)CO

conformer  shape                                                                                                                          relative energy (kcal/mol)
1          C1-C2-O4-C5 -165°; C2-O4-C5-O6 -140°; O4-C5-C7-O8 33°; C5-C7-C9-O10 -176°; C7-C9-O10-H16 -4°; hydrogen bond O10-H···O8 2.10 Å  0.00
2          C1-C2-O4-C5 -167°; C2-O4-C5-O6 -156°; O4-C5-C7-O8 62°; C5-C7-C9-O10 33°; C7-C9-O10-H16 61°; hydrogen bond O10-H···O3 2.15 Å    0.92
3          C1-C2-O4-C5 -155°; C2-O4-C5-O6 25°; O4-C5-C7-O8 3°; C5-C7-C9-O10 179°; C7-C9-O10-H16 2°; hydrogen bond O10-H···O8 2.08 Å       2.06
4          C1-C2-O4-C5 158°; C2-O4-C5-O6 136°; O4-C5-C7-O8 -13°; C5-C7-C9-O10 60°; C7-C9-O10-H16 -64°; hydrogen bond O10-H···O6 2.14 Å    2.62
5          C1-C2-O4-C5 52°; C2-O4-C5-O6 9°; O4-C5-C7-O8 11°; C5-C7-C9-O10 -179°; C7-C9-O10-H16 -1°; hydrogen bond O10-H···O8 2.08 Å       2.93

## C=C[C@@H](CC)N/C=C/OC(F)(F)F

conformer  shape                                                                                      relative energy (kcal/mol)
1          C1-C2-C3-C4 -119°; C2-C3-C4-C5 -168°; C2-C3-N6-C7 71°; C3-N6-C7-C8 8°; C7-C8-O9-C10 118°   0.00
2          C1-C2-C3-C4 -138°; C2-C3-C4-C5 65°; C2-C3-N6-C7 166°; C3-N6-C7-C8 -13°; C7-C8-O9-C10 111°  0.83
3          C1-C2-C3-C4 113°; C2-C3-C4-C5 -63°; C2-C3-N6-C7 64°; C3-N6-C7-C8 12°; C7-C8-O9-C10 -175°   1.12
4          C1-C2-C3-C4 -10°; C2-C3-C4-C5 -74°; C2-C3-N6-C7 162°; C3-N6-C7-C8 -11°; C7-C8-O9-C10 111°  1.22
5          C1-C2-C3-C4 111°; C2-C3-C4-C5 57°; C2-C3-N6-C7 63°; C3-N6-C7-C8 144°; C7-C8-O9-C10 121°    1.57